Isomers (calculated, isolated molecules, 298.15 K):

C10H20O (±0.2 kcal/mol):

| isomer | enthalpy above the lowest of these (kcal/mol) |
| --- | --- |
| C[C@@H]1CCC[C@@H](C(C)(C)C)O1 | 3.0 |
| C[C@@H]1CCC[C@H](C(C)(C)C)O1 | 0.0 |

C6H9F3N2O (±0.2 kcal/mol):

| isomer | enthalpy above the lowest of these (kcal/mol) |
| --- | --- |
| O=C[C@H]1CN[C@H](C(F)(F)F)NC1 | 1.3 |
| O=C[C@H]1CN[C@@H](C(F)(F)F)NC1 | 0.0 |

C5H6BNO3 (±0.5 kcal/mol):

| isomer | enthalpy above the lowest of these (kcal/mol) |
| --- | --- |
| OB(O)c1onc2c1CC2 | 77.6 |
| O=Cc1ccc(B(O)O)[nH]1 | 5.3 |
| O=c1cc(B(O)O)cc[nH]1 | 0.5 |
| OB(O)c1ccnc(O)c1 | 0.0 |

C7H8ClN (±0.19 kcal/mol):

| isomer | enthalpy above the lowest of these (kcal/mol) |
| --- | --- |
| N#C/C=C/[C@@H]1C[C@@H]1CCl | 1.9 |
| N#C/C=C/[C@@H]1C[C@H]1CCl | 1.7 |
| N#C/C=C\[C@@H]1C[C@@H]1CCl | 1.0 |
| N#C/C=C\[C@@H]1C[C@H]1CCl | 0.0 |

C7H11BrO (±0.19 kcal/mol):

| isomer | enthalpy above the lowest of these (kcal/mol) |
| --- | --- |
| OC[C@@H]1C=CCC[C@@H]1Br | 0.0 |
| OC[C@@H]1C=CCC[C@H]1Br | 0.0 |

C3H6BNO3S (±0.4 kcal/mol):

| isomer | enthalpy above the lowest of these (kcal/mol) |
| --- | --- |
| O=C(CB(O)O)/N=C/S | 10.3 |
| NC(=O)C(=S)CB(O)O | 0.0 |

C9H11NO2 (±0.2 kcal/mol):

| isomer | enthalpy above the lowest of these (kcal/mol) |
| --- | --- |
| C=C(CO/C=C/CC#N)[C@@H]1CO1 | 1.1 |
| C=C(CO/C=C\CC#N)[C@@H]1CO1 | 0.0 |

C4H7N5O (±0.5 kcal/mol):

| isomer | enthalpy above the lowest of these (kcal/mol) |
| --- | --- |
| CNc1nn[nH]c1/C=N\O | 54.3 |
| NCO/N=C\c1ncn[nH]1 | 36.7 |
| C[C@@H](N)C(=O)c1nn[nH]n1 | 26.2 |
| CC(=O)CNc1nn[nH]n1 | 22.8 |
| CC(=O)NCn1cnnn1 | 13.9 |
| NC(=O)[C@@H](N)c1cnn[nH]1 | 0.0 |